# Electron affinities of radicals (computed, isolated molecules, 298.15 K, machine-learned potential, ±0.5 kcal/mol)

radical: anion | electron affinity (kcal/mol)
CSc1nc(C[O])cs1: CSc1nc(C[O-])cs1 | 52.2
N#Cc1cccc([N]CO)c1: N#Cc1cccc([N-]CO)c1 | 57.8
N#Cc1cccc(NC[O])c1: N#Cc1cccc(NC[O-])c1 | 65.2
CCCC#C[CH]S(C)(=O)=O: CCCC#C[CH-]S(C)(=O)=O | 51.2
[CH2]S(=O)(=O)CC#CCCC: [CH2-]S(=O)(=O)CC#CCCC | 55.8
CSC(=O)[CH]c1ccc(N)cc1: CSC(=O)[CH-]c1ccc(N)cc1 | 45.6
CSC(=O)Cc1ccc([NH])cc1: CSC(=O)Cc1ccc([NH-])cc1 | 43.4
COC(=O)[C]1CC1: COC(=O)[C-]1CC1 | 37.4